Calculated dissociation curves (isolated molecules, molecules kept rigid in the shapes that they have in contact, zero with the same shapes far apart, ±0.1 kcal/mol)

**acetate (CC(=O)[O-]) and butane (CCCC), O···C**

distance (Å),energy (kcal/mol)
2.96,-6.3
3.16,-8.8
3.36,-9.3
3.56,-9.0
3.76,-8.2
4.06,-6.8
4.36,-5.5
4.86,-3.8
5.36,-2.6
6.36,-1.3
7.36,-0.7
9.36,-0.3

**chloride ([Cl-]) and ethanol (CCO), Cl···H**

distance (Å),energy (kcal/mol)
1.71,-11.7
1.91,-17.2
2.11,-18.4
2.31,-17.7
2.51,-16.3
2.81,-13.7
3.11,-11.4
3.61,-8.3
4.11,-6.2
5.11,-3.8
6.11,-2.4
8.11,-1.3

**acetaldehyde (CC=O) and chlorobenzene (Clc1ccccc1), C···C**

distance (Å),energy (kcal/mol)
3.04,-1.8
3.24,-3.3
3.44,-3.7
3.64,-3.5
3.84,-3.1
4.14,-2.4
4.44,-1.8
4.94,-1.0
5.44,-0.6
6.44,-0.2
7.44,-0.1
9.44,0.0

**acetate (CC(=O)[O-]) and hydrogen fluoride (F), O···H**

distance (Å),energy (kcal/mol)
0.98,-6.2
1.18,-30.5
1.38,-35.1
1.58,-33.0
1.78,-28.9
2.08,-22.6
2.38,-17.6
2.88,-11.9
3.38,-8.5
4.38,-5.0
5.38,-3.4
7.38,-1.8

**bromide ([Br-]) and methyl formate (COC=O), Br···H**

distance (Å),energy (kcal/mol)
2.19,-13.2
2.39,-15.8
2.59,-16.5
2.79,-16.0
2.99,-15.1
3.29,-13.2
3.59,-11.4
4.09,-8.8
4.59,-6.9
5.59,-4.4
6.59,-2.9
8.59,-1.6

**C=NC[S@@](C)=O and furan (c1ccoc1), N···C**

distance (Å),energy (kcal/mol)
2.96,-2.2
3.16,-4.4
3.36,-4.9
3.56,-4.6
3.76,-4.1
4.06,-3.1
4.36,-2.3
4.86,-1.4
5.36,-0.9
6.36,-0.4
7.36,-0.2
9.36,-0.1